# Conformers (computed, isolated molecules, atoms numbered as in the SMILES, hydrogens last, machine-learned potential, ±0.4 kJ/mol)

## CCOCC(C)(C)[C@H](OC(=O)N1C[C@@H](Cl)N[C@H]1N)C(=O)O

{"conformer": "1", "shape": "C1-C2-O3-C4 -71°; C2-O3-C4-C5 -173°; O3-C4-C5-C6 58°; C4-C5-C8-O9 55°; C5-C8-O9-C10 169°", "energy_above_the_lowest_kj_per_mol": 0.00}
{"conformer": "2", "shape": "C1-C2-O3-C4 -70°; C2-O3-C4-C5 -171°; O3-C4-C5-C6 64°; C4-C5-C8-O9 -56°; C5-C8-O9-C10 167°", "energy_above_the_lowest_kj_per_mol": 3.26}
{"conformer": "3", "shape": "C1-C2-O3-C4 177°; C2-O3-C4-C5 170°; O3-C4-C5-C6 46°; C4-C5-C8-O9 66°; C5-C8-O9-C10 -90°", "energy_above_the_lowest_kj_per_mol": 11.65}
{"conformer": "4", "shape": "C1-C2-O3-C4 178°; C2-O3-C4-C5 -177°; O3-C4-C5-C6 63°; C4-C5-C8-O9 60°; C5-C8-O9-C10 145°; hydrogen bond O21-H···O11 1.78 Å", "energy_above_the_lowest_kj_per_mol": 15.00}
{"conformer": "5", "shape": "C1-C2-O3-C4 -180°; C2-O3-C4-C5 -177°; O3-C4-C5-C6 62°; C4-C5-C8-O9 -62°; C5-C8-O9-C10 172°", "energy_above_the_lowest_kj_per_mol": 21.63}

## CCOCC(C)(C)[C@H](OC(=O)N1C[C@@H](Cl)N[C@@H]1N)C(=O)O

{"conformer": "1", "shape": "C1-C2-O3-C4 -69°; C2-O3-C4-C5 -151°; O3-C4-C5-C6 -54°; C4-C5-C8-O9 66°; C5-C8-O9-C10 165°", "energy_above_the_lowest_kj_per_mol": 0.00}
{"conformer": "2", "shape": "C1-C2-O3-C4 -73°; C2-O3-C4-C5 -171°; O3-C4-C5-C6 -175°; C4-C5-C8-O9 74°; C5-C8-O9-C10 107°; hydrogen bond N18-H···O3 2.11 Å", "energy_above_the_lowest_kj_per_mol": 1.67}
{"conformer": "3", "shape": "C1-C2-O3-C4 70°; C2-O3-C4-C5 159°; O3-C4-C5-C6 174°; C4-C5-C8-O9 -73°; C5-C8-O9-C10 110°", "energy_above_the_lowest_kj_per_mol": 8.74}
{"conformer": "4", "shape": "C1-C2-O3-C4 179°; C2-O3-C4-C5 -168°; O3-C4-C5-C6 180°; C4-C5-C8-O9 -175°; C5-C8-O9-C10 168°", "energy_above_the_lowest_kj_per_mol": 23.00}
{"conformer": "5", "shape": "C1-C2-O3-C4 77°; C2-O3-C4-C5 -174°; O3-C4-C5-C6 64°; C4-C5-C8-O9 -44°; C5-C8-O9-C10 -85°", "energy_above_the_lowest_kj_per_mol": 25.78}

## C[C@H]1CCC[C@H]1F

{"conformer": "1", "shape": "differs in other angles", "energy_above_the_lowest_kj_per_mol": 0.00}
{"conformer": "2", "shape": "differs in other angles", "energy_above_the_lowest_kj_per_mol": 7.41}

## CN(C)C/C=C/C(F)(F)F

{"conformer": "1", "shape": "C1-N2-C4-C5 69°; N2-C4-C5-C6 -126°; C5-C6-C7-F8 -120°", "energy_above_the_lowest_kj_per_mol": 0.00}
{"conformer": "2", "shape": "C1-N2-C4-C5 77°; N2-C4-C5-C6 14°; C5-C6-C7-F8 0°", "energy_above_the_lowest_kj_per_mol": 0.05}
{"conformer": "3", "shape": "C1-N2-C4-C5 -65°; N2-C4-C5-C6 -117°; C5-C6-C7-F8 -121°", "energy_above_the_lowest_kj_per_mol": 6.13}
{"conformer": "4", "shape": "C1-N2-C4-C5 172°; N2-C4-C5-C6 -117°; C5-C6-C7-F8 1°", "energy_above_the_lowest_kj_per_mol": 7.62}
{"conformer": "5", "shape": "C1-N2-C4-C5 -68°; N2-C4-C5-C6 0°; C5-C6-C7-F8 0°", "energy_above_the_lowest_kj_per_mol": 15.31}

## C[C@H](N)CC(=O)N[C@H]1CC[C@H]2C[C@H](O)CC[C@@H]21

{"conformer": "1", "shape": "C1-C2-N3-H22 51°; C1-C2-C4-C5 53°; C2-C4-C5-O6 -136°; C4-C5-N7-C8 -180°; C5-N7-C8-C9 -59°; C10 on C11 equatorial; O14 on C13 axial; C8 on C17 equatorial; hydrogen bond N7-H···N3 2.04 Å", "energy_above_the_lowest_kj_per_mol": 0.00}
{"conformer": "2", "shape": "C1-C2-N3-H22 168°; C1-C2-C4-C5 51°; C2-C4-C5-O6 -133°; C4-C5-N7-C8 -177°; C5-N7-C8-C9 118°; C10 on C11 equatorial; O14 on C13 axial; C8 on C17 equatorial; hydrogen bond N7-H···N3 2.06 Å", "energy_above_the_lowest_kj_per_mol": 0.44}
{"conformer": "3", "shape": "C1-C2-N3-H22 169°; C1-C2-C4-C5 -179°; C2-C4-C5-O6 13°; C4-C5-N7-C8 -177°; C5-N7-C8-C9 89°; C10 on C11 equatorial; O14 on C13 axial; C8 on C17 equatorial", "energy_above_the_lowest_kj_per_mol": 2.94}
{"conformer": "4", "shape": "C1-C2-N3-H22 68°; C1-C2-C4-C5 63°; C2-C4-C5-O6 -96°; C4-C5-N7-C8 -177°; C5-N7-C8-C9 141°; C10 on C11 equatorial; O14 on C13 axial; C8 on C17 equatorial", "energy_above_the_lowest_kj_per_mol": 7.67}
{"conformer": "5", "shape": "C1-C2-N3-H22 -53°; C1-C2-C4-C5 -173°; C2-C4-C5-O6 -61°; C4-C5-N7-C8 -179°; C5-N7-C8-C9 79°; C10 on C11 equatorial; O14 on C13 axial; C8 on C17 equatorial; hydrogen bond N3-H···O6 2.18 Å", "energy_above_the_lowest_kj_per_mol": 7.71}

## C[C@H](N)CC(=O)N[C@H]1CC[C@@H]2C[C@H](O)CC[C@H]21

{"conformer": "1", "shape": "C1-C2-N3-H22 168°; C1-C2-C4-C5 179°; C2-C4-C5-O6 24°; C4-C5-N7-C8 -179°; C5-N7-C8-C9 78°; C10 on C11 equatorial; O14 on C13 equatorial; C8 on C17 equatorial", "energy_above_the_lowest_kj_per_mol": 0.00}
{"conformer": "2", "shape": "C1-C2-N3-H22 -74°; C1-C2-C4-C5 56°; C2-C4-C5-O6 47°; C4-C5-N7-C8 -176°; C5-N7-C8-C9 150°; C10 on C11 equatorial; O14 on C13 equatorial; C8 on C17 equatorial; hydrogen bond N3-H···O6 2.23 Å", "energy_above_the_lowest_kj_per_mol": 1.37}
{"conformer": "3", "shape": "C1-C2-N3-H22 47°; C1-C2-C4-C5 53°; C2-C4-C5-O6 -130°; C4-C5-N7-C8 173°; C5-N7-C8-C9 -27°; C10 on C11 equatorial; O14 on C13 equatorial; C8 on C17 equatorial; hydrogen bond N7-H···N3 2.05 Å", "energy_above_the_lowest_kj_per_mol": 2.21}
{"conformer": "4", "shape": "C1-C2-N3-H22 57°; C1-C2-C4-C5 -67°; C2-C4-C5-O6 -44°; C4-C5-N7-C8 177°; C5-N7-C8-C9 156°; C10 on C11 equatorial; O14 on C13 equatorial; C8 on C17 equatorial", "energy_above_the_lowest_kj_per_mol": 2.28}
{"conformer": "5", "shape": "C1-C2-N3-H22 75°; C1-C2-C4-C5 64°; C2-C4-C5-O6 -99°; C4-C5-N7-C8 -171°; C5-N7-C8-C9 72°; C10 on C11 equatorial; O14 on C13 equatorial; C8 on C17 equatorial", "energy_above_the_lowest_kj_per_mol": 3.69}